# Proton affinities, calculated (gas phase, 298.15 K, machine-learned potential, ±1.7 kJ/mol)

## C[SiH2]C(N)=O

ion formed: atom, proton affinity (kJ/mol)
C[SiH2]C(N)=[OH+]: O, 880.3

## C[SiH2]C1CO1

C[SiH2]C1C[OH+]1: O, 804.1